## Geometry, calculated (isolated molecules, Å, at the energy minimum)

23
C6H5BClF3N2O5
H -1.2707 -3.9695 -2.5547
C 1.6554 -1.4856 1.1234
O 0.5387 2.6242 0.9812
N -0.6962 -1.2322 -1.0622
H 1.3084 4.2263 1.9249
O 1.5425 -1.2394 -0.2122
O -1.5825 2.6852 0.2438
H -2.5788 1.3620 -0.6796
F 1.9846 -2.7469 1.3684
C -0.8361 -3.1554 -2.0009
H 0.0895 4.6298 0.6829
C 0.4594 -3.0832 -1.4383
O -2.4178 0.4583 -0.9900
C -0.5227 2.1230 0.3833
F 0.5223 -1.2387 1.7745
C 0.5061 -1.8538 -0.8477
H -0.4285 3.9593 2.2432
F 2.6002 -0.6976 1.5858
B -1.1725 0.0959 -0.6930
O -0.2297 0.8892 -0.0439
N -1.5222 -2.0555 -1.7778
C 0.3545 3.9548 1.4910
Cl 1.6962 -4.2503 -1.5023
SMILES: COC(=O)OB(O)n1ncc(Cl)c1OC(F)(F)F

31
C7H8BN9O5S
H 2.0509 2.0604 -4.2500
C 0.4184 -1.3842 2.1159
N -1.9931 -2.2411 -1.7131
N -1.7215 -2.6699 0.6811
O 0.3944 -1.8938 4.1446
O 0.9562 0.7145 -2.2790
N -0.2761 -2.0893 2.9654
C -0.8582 -1.8536 0.1229
C 0.3498 1.5819 -3.2781
N 1.1418 1.6683 -4.4457
H 1.6632 0.2182 0.6534
O -0.3965 1.7013 1.3936
C 2.0840 -1.3288 -0.6699
H -0.6248 1.1643 -3.5187
H 0.2261 2.5677 -2.8370
N 0.1590 -1.1909 0.7814
N 1.4690 -1.0724 3.9299
O -2.4267 0.9936 0.7152
H -1.6912 2.5344 2.7848
H -0.0646 2.0540 3.3509
N 2.8351 -2.0622 -1.1535
C -0.9118 1.7800 2.7337
S -2.7153 -3.1080 -0.5175
C 1.1166 -0.4274 -0.0342
H 1.2694 0.7625 -4.8724
N 1.4954 -0.7578 2.7127
H -1.3208 0.8185 3.0357
B 0.3803 0.5260 -1.0936
C -1.2885 1.2789 0.4950
N -0.9831 -1.6017 -1.2183
O -0.7372 1.2567 -0.7350
SMILES: COC(=O)OB(OCN)[C@H](C#N)N(c1nnon1)c1nnsn1

36
C10H14N6O4S2
H -4.9393 1.3371 -1.7458
C 1.1716 -1.9292 -1.0592
C 2.7839 0.8983 -1.6472
S 2.2998 -0.2128 -2.9801
H 1.9436 1.5274 -1.3661
N -1.6287 0.8291 1.1994
C 1.1289 1.3735 1.3722
H 3.1587 0.3551 -0.7820
H 3.3264 2.7613 1.4589
N -0.1335 -2.0122 -0.4114
N -3.1680 1.1351 -0.6240
N -3.9340 0.6062 1.5051
O 2.2296 1.1057 2.0655
H 0.4547 -1.6246 -3.0603
N -1.2503 -2.9248 1.5125
H 2.4194 2.9642 2.9699
N -0.0963 -0.0944 -1.6765
C 0.8657 -1.0260 -2.2414
O 0.5466 0.1759 1.1064
O 0.7540 2.4447 1.0062
H 0.6291 -3.3405 1.0080
H 3.8581 1.9061 2.9348
C -0.8342 -0.7447 -0.6009
H -0.7107 0.3306 -2.3542
C -0.2456 -2.7662 0.7339
C -0.7370 0.1627 0.6134
H 1.5064 -2.9122 -1.3804
S -5.3121 0.7521 0.6249
H -2.9643 -2.2244 1.7990
H 1.9245 -1.4791 -0.4074
C -2.9218 0.8289 0.6937
H -1.8789 -0.9134 -0.8331
C -4.4635 1.1288 -0.8003
C 3.0059 2.2708 2.3743
O -2.3728 -2.2039 1.0426
H 3.5839 1.5149 -2.0503
SMILES: COC(=O)O/C(=N/c1ncsn1)[C@H]1N[C@@H](SC)CN1/C=N\O

36
C10H14N6O4S2
O -1.5145 0.8292 2.7222
H -2.1942 2.1484 -1.6056
N 0.1287 -1.4881 -1.0555
N -1.0848 0.4975 -0.9015
C 0.2705 -0.0558 -0.8481
C -2.6317 0.1554 3.3174
H -1.4768 -2.6212 -1.7683
C -1.0609 -1.6227 -1.8888
S 3.6296 0.1479 4.0047
H 0.1404 -3.5812 -3.8001
H -2.2904 -0.7012 3.8913
H -2.6409 -0.8971 -0.6020
H 0.8717 0.3857 -1.6458
N 2.6053 -0.3454 2.8155
H -3.0969 0.8917 3.9611
H -2.6370 -0.1189 -2.2019
S -0.6878 -1.3238 -3.6364
O 0.2433 0.7973 1.4810
C 0.9883 0.2575 0.4475
N 2.2372 0.1400 0.5288
C -1.2116 1.8092 -1.2949
H 0.9761 -2.4451 -4.8751
H 5.1606 1.9630 3.3175
N -0.2029 2.5917 -1.2394
O -0.5918 3.8891 -1.6399
O -1.0055 -1.0860 1.6474
C 4.3641 1.3098 2.9973
C -0.7975 0.0677 1.9171
H 1.3592 -2.4595 -3.1375
C 0.5724 -2.5854 -3.8758
H -3.3233 -0.1735 2.5467
C 2.8774 0.3727 1.7474
C -2.0086 -0.5178 -1.4064
H -0.0610 -1.9253 -0.1596
H 0.2280 4.3782 -1.5514
N 3.8656 1.3160 1.7906
SMILES: COC(=O)O/C(=N\c1ncsn1)[C@H]1N[C@H](SC)CN1/C=N/O

30
C10H13NO6
O -1.8896 -1.7759 0.6218
H 1.9797 -1.5194 -5.2600
H -2.0925 0.5478 1.1183
C -0.0842 0.0672 -3.4289
H 1.4908 -0.6332 3.2028
C 0.3579 0.1325 -1.1558
N -0.7765 -1.5568 0.1790
O -0.4908 0.9843 -4.0661
C 0.5803 -0.7525 2.6145
C -0.6162 -0.2026 3.4006
O 1.4088 0.6647 -1.3526
H 0.4956 -0.7141 -5.8468
C -0.5524 1.3068 3.1497
C -1.1957 0.9614 0.6639
C -0.1297 1.4186 1.6909
H 1.8195 0.2581 -5.1673
H 0.4913 -1.8121 2.3745
C 1.2968 -0.6922 -5.1141
H -0.5687 -0.4569 4.4577
H 0.2112 1.7580 3.7864
O -0.5237 -0.1938 -2.1363
H -1.4768 1.6702 -0.1112
H 1.7357 0.2704 1.0430
O 0.7583 -0.8751 -3.7939
H 0.3440 2.3618 1.4338
C 0.7112 0.1395 1.3767
C -0.2456 -0.1548 0.1985
H -1.4961 1.8149 3.3481
O 0.0034 -2.4021 -0.2341
H -1.5459 -0.6148 3.0070
SMILES: COC(=O)OC(=O)[C@]1([N+](=O)[O-])C[C@H]2CCC[C@H]21

32
C10H13N3O5S
O -1.5582 3.6073 0.1149
C -2.2866 2.2358 2.2665
H 1.5401 -1.9699 0.5934
H 0.1875 0.1774 2.2946
O 0.6026 3.1813 0.5129
H -2.8076 3.1855 2.3406
N 0.8569 -3.3278 -4.3977
O 2.4162 2.4641 1.6103
C 0.3800 -1.9352 -2.6436
H 0.0496 1.3929 -1.1301
N -0.0337 0.7410 -0.3601
C -0.3789 -0.5497 -0.8569
H 2.0592 0.4868 -0.0729
S -0.6999 -3.5776 -3.9741
H -2.2828 1.7218 3.2205
H -1.2819 -0.4705 -1.4589
H 1.9183 -0.1608 2.2492
H -0.7546 -2.5318 -0.1646
H -2.7479 1.6231 1.4962
O 0.6939 -0.9895 -1.7542
C 1.1566 0.7734 0.4818
C 0.6890 -1.5835 1.1582
O -0.9067 2.4547 1.9451
C -0.7216 3.0983 0.7932
N -0.8002 -2.5045 -2.7402
H -1.4209 -1.2535 0.8441
H 2.3571 -2.0641 -3.6782
H 0.5276 -2.2584 1.9980
C 1.0012 -0.1819 1.6630
C -0.5451 -1.5549 0.2659
C 1.4530 2.1765 0.9773
C 1.3378 -2.4065 -3.5944
SMILES: COC(=O)OC(=O)[C@H]1CCC[C@H](Oc2cnsn2)N1